# Enthalpies of homolysis, calculated (gas phase, 298.15 K, some bonds left out, ±0.5 kcal/mol)

## CS(=O)(=O)C(N)C(=O)NC[N+](=O)[O-]

bond	radicals formed	enthalpy of homolysis (kcal/mol)
C-S	C[S](=O)=O + N[CH]C(=O)NC[N+](=O)[O-]	55.7
C-N	[CH2]NC(=O)C(N)S(C)(=O)=O + O=[N+][O-]	56.3
C-S	methyl radical, [CH3] + NC(C(=O)NC[N+](=O)[O-])[S](=O)=O	74.1
C-H	CS(=O)(=O)[C](N)C(=O)NC[N+](=O)[O-] + hydrogen atom, [H]	81.0
C-C	CS(=O)(=O)[CH]N + O=[C]NC[N+](=O)[O-]	83.3
C-N	CS(=O)(=O)[CH]C(=O)NC[N+](=O)[O-] + amino radical, [NH2]	88.7
C-H	CS(=O)(=O)C(N)C(=O)N[CH][N+](=O)[O-] + hydrogen atom, [H]	91.8
C-N	CS(=O)(=O)C(N)C([NH])=O + [CH2][N+](=O)[O-]	101.3
C-N	CS(=O)(=O)C(N)[C]=O + [NH]C[N+](=O)[O-]	103.1
N-H	CS(=O)(=O)C([NH])C(=O)NC[N+](=O)[O-] + hydrogen atom, [H]	104.6
C-H	[CH2]S(=O)(=O)C(N)C(=O)NC[N+](=O)[O-] + hydrogen atom, [H]	105.7
N-H	CS(=O)(=O)C(N)C(=O)[N]C[N+](=O)[O-] + hydrogen atom, [H]	116.4

## CCOc1ccsc1

bond	radicals formed	enthalpy of homolysis (kcal/mol)
C-O	ethyl radical, [CH2]C + [O]c1ccsc1	63.7
C-C	methyl radical, [CH3] + [CH2]Oc1ccsc1	89.3
C-H	C[CH]Oc1ccsc1 + hydrogen atom, [H]	96.6
C-H	[CH2]COc1ccsc1 + hydrogen atom, [H]	102.8
C-O	CC[O] + [c]1ccsc1	103.0
C-H	CCOc1[c]csc1 + hydrogen atom, [H]	116.7
C-H	CCOc1c[c]sc1 + hydrogen atom, [H]	117.6
C-H	CCOc1[c]scc1 + hydrogen atom, [H]	118.6

## C=CC(N)C(=O)OCC(C)=O

bond	radicals formed	enthalpy of homolysis (kcal/mol)
C-N	C=C[CH]C(=O)OCC(C)=O + amino radical, [NH2]	67.9
C-H	C=C[C](N)C(=O)OCC(C)=O + hydrogen atom, [H]	70.9
C-C	C=C[CH]N + CC(=O)CO[C]=O	72.7
C-C	vinyl radical, [CH]=C + CC(=O)COC(=O)[CH]N	80.7
C-C	[CH2]OC(=O)C(N)C=C + acetyl radical, C[C]=O	82.6
C-C	C=CC(N)C(=O)OC[C]=O + methyl radical, [CH3]	85.9
C-H	C=CC(N)C(=O)O[CH]C(C)=O + hydrogen atom, [H]	90.3
C-H	[CH2]C(=O)COC(=O)C(N)C=C + hydrogen atom, [H]	97.4
C-O	C=CC(N)[C]=O + CC(=O)C[O]	98.7
N-H	C=CC([NH])C(=O)OCC(C)=O + hydrogen atom, [H]	102.3
C-H	C=[C]C(N)C(=O)OCC(C)=O + hydrogen atom, [H]	110.6
C-H	[CH]=CC(N)C(=O)OCC(C)=O + hydrogen atom, [H]	111.9

## COC(=O)C(O)C(=O)CCCl

bond	radicals formed	enthalpy of homolysis (kcal/mol)
C-C	COC(=O)[CH]O + O=[C]CCCl	67.9
C-C	CO[C]=O + O=C([CH]O)CCCl	71.8
C-H	COC(=O)[C](O)C(=O)CCCl + hydrogen atom, [H]	78.0
C-C	[CH2]C(=O)C(O)C(=O)OC + [CH2]Cl	82.4
C-Cl	[CH2]CC(=O)C(O)C(=O)OC + chlorine atom, [Cl]	84.6
C-C	COC(=O)C(O)[C]=O + [CH2]CCl	85.5
C-O	COC(=O)[CH]C(=O)CCCl + hydroxyl radical, [OH]	87.5
C-O	methyl radical, [CH3] + [O]C(=O)C(O)C(=O)CCCl	89.8
C-H	COC(=O)C(O)C(=O)[CH]CCl + hydrogen atom, [H]	93.1
C-H	COC(=O)C(O)C(=O)C[CH]Cl + hydrogen atom, [H]	99.0
C-O	methoxy radical, C[O] + O=[C]C(O)C(=O)CCCl	100.5
O-H	COC(=O)C([O])C(=O)CCCl + hydrogen atom, [H]	109.2

## O=Cc1cccc(OCc2ccccc2)c1

bond	radicals formed	enthalpy of homolysis (kcal/mol)
C-O	[O]c1cccc(C=O)c1 + benzyl radical, [CH2]c1ccccc1	56.3
C-H	O=Cc1cccc(O[CH]c2ccccc2)c1 + hydrogen atom, [H]	85.5
C-H	O=[C]c1cccc(OCc2ccccc2)c1 + hydrogen atom, [H]	91.1
C-C	formyl radical, [CH]=O + [c]1cccc(OCc2ccccc2)c1	99.6
C-C	[CH2]Oc1cccc(C=O)c1 + phenyl radical, [c]1ccccc1	101.0
C-O	O=Cc1c[c]ccc1 + [O]Cc1ccccc1	102.8
C-H	O=Cc1cccc(OCc2c[c]ccc2)c1 + hydrogen atom, [H]	112.6
C-H	O=Cc1cccc(OCc2[c]cccc2)c1 + hydrogen atom, [H]	112.7
C-H	O=Cc1cccc(OCc2cc[c]cc2)c1 + hydrogen atom, [H]	112.9
C-H	O=Cc1c[c]cc(OCc2ccccc2)c1 + hydrogen atom, [H]	112.9
C-H	O=Cc1cc[c]c(OCc2ccccc2)c1 + hydrogen atom, [H]	113.9
C-H	O=Cc1[c]c(OCc2ccccc2)ccc1 + hydrogen atom, [H]	113.9
C-H	O=Cc1[c]ccc(OCc2ccccc2)c1 + hydrogen atom, [H]	114.3

## C=Cc1nccc(Cl)n1

bond	radicals formed	enthalpy of homolysis (kcal/mol)
C-Cl	C=Cc1n[c]ccn1 + chlorine atom, [Cl]	91.9
C-H	C=Cc1n[c]cc(Cl)n1 + hydrogen atom, [H]	107.2
C-H	[CH]=Cc1nccc(Cl)n1 + hydrogen atom, [H]	112.6
C-H	C=[C]c1nccc(Cl)n1 + hydrogen atom, [H]	112.8
C-C	vinyl radical, [CH]=C + Clc1ccn[c]n1	115.9
C-H	C=Cc1nc[c]c(Cl)n1 + hydrogen atom, [H]	116.1

## CC1NCCC1C=NO

bond	radicals formed	enthalpy of homolysis (kcal/mol)
N-O	CC1NCCC1C=[N] + hydroxyl radical, [OH]	62.1
C-C	methyl radical, [CH3] + ON=CC1[CH]NCC1	82.1
C-H	CC1NCC[C]1C=NO + hydrogen atom, [H]	83.5
O-H	CC1NCCC1C=N[O] + hydrogen atom, [H]	85.1
C-H	C[C]1NCCC1C=NO + hydrogen atom, [H]	90.0
C-H	CC1N[CH]CC1C=NO + hydrogen atom, [H]	90.6
N-H	CC1[N]CCC1C=NO + hydrogen atom, [H]	92.2
C-C	CC1[CH]CCN1 + [CH]=NO	95.4
C-H	CC1NC[CH]C1C=NO + hydrogen atom, [H]	98.2
C-H	[CH2]C1NCCC1C=NO + hydrogen atom, [H]	102.1
C-H	CC1NCCC1[C]=NO + hydrogen atom, [H]	104.1

## O=C(C=CC[N+](=O)[O-])CO

bond	radicals formed	enthalpy of homolysis (kcal/mol)
C-N	[CH2]C=CC(=O)CO + O=[N+][O-]	41.2
C-H	O=C([CH]O)C=CC[N+](=O)[O-] + hydrogen atom, [H]	79.1
C-C	O=[C]C=CC[N+](=O)[O-] + [CH2]O	83.1
C-H	O=C(C=C[CH][N+](=O)[O-])CO + hydrogen atom, [H]	83.3
C-O	[CH2]C(=O)C=CC[N+](=O)[O-] + hydroxyl radical, [OH]	89.3
C-C	O=[C]CO + [CH]=CC[N+](=O)[O-]	98.4
C-C	[CH]=CC(=O)CO + [CH2][N+](=O)[O-]	99.5
O-H	[O]CC(=O)C=CC[N+](=O)[O-] + hydrogen atom, [H]	108.6
C-H	O=C(C=[C]C[N+](=O)[O-])CO + hydrogen atom, [H]	110.6
C-H	O=C([C]=CC[N+](=O)[O-])CO + hydrogen atom, [H]	110.7